Calculated forces (±0.009 eV/Å), one bond to hydrogen stretched or pressed. Atoms in the order of the SMILES, hydrogens last

molecule                      bond     relaxed length (Å)  length (Å)  force on H, away from its neighbour (eV/Å)  energy above the relaxed shape (eV)
C[Si](C)(C)Cc1cccc([SiH3])c1  C1–H15   1.09                1.42        -4.46                                       0.99
N#CC/C=C/C=C\[SiH3]           Si8–H15  1.48                1.63        -1.95                                       0.16